## Electron affinities of radicals, computed (isolated molecules, 298.15 K, ±0.6 kcal/mol)

radical	anion	electron affinity (kcal/mol)
C=C[C](CC(C#CC)C=C)C(=O)OC	C=C[C-](CC(C#CC)C=C)C(=O)OC	41.5
C=CC(C#CC)CC(C=C)C[O]	C=CC(C#CC)CC(C=C)C[O-]	49.9
C=C[C](C#N)CC(C=C)Cc1ccccc1	C=C[C-](C#N)CC(C=C)Cc1ccccc1	43.1
C=C[C](CC(C=C)C=C)C(N)=O	C=C[C-](CC(C=C)C=C)C(N)=O	39.3
C=CC(C=C)CC(C=C)C([NH])=O	C=CC(C=C)CC(C=C)C([NH-])=O	71.9
C=CC([CH]C(=O)O)CC(C=C)C=C	C=CC(C=C)CC(C=C)[CH-]C(=O)O	46.7
C=CC(C=C)CC(C=C)CC([O])=O	C=CC(C=C)CC(C=C)CC(=O)[O-]	82.6
C=C[C](C=O)CC(C=C)C(=C)C	C=C[C-](C=O)CC(C=C)C(=C)C	46.4
C=C[C](C=O)CC(C=C)CCl	C=C[C-](C=O)CC(C=C)CCl	55.0
C=C[C](C=O)CC(C=C)COC	C=C[C-](C=O)CC(C=C)COC	45.9
C=C[C](C=O)CC(C=C)OC(C)=O	C=C[C-](C=O)CC(C=C)OC(C)=O	43.1
[CH2]C(=O)OC(C=C)CC(C=C)C=O	C=CC(C=O)CC(C=C)OC([CH2-])=O	49.1
C=C[C](C=O)CC(C=C)c1ccc(F)cc1	C=C[C-](C=O)CC(C=C)c1ccc(F)cc1	49.9